Computed enthalpies of isomers (isolated molecules, 298.15 K)

C7H11FO3 (±0.2 kcal/mol)

| isomer | enthalpy above the lowest of these (kcal/mol) |
| --- | --- |
| CC(=O)O[C@H]1CCC[C@@H](F)O1 | 0.0 |
| CC(=O)O[C@H]1CCC[C@H](F)O1 | 0.9 |

C5H8N2O (±0.4 kcal/mol)

| isomer | enthalpy above the lowest of these (kcal/mol) |
| --- | --- |
| C[C@H](C#N)CC(N)=O | 0.0 |
| C[C@H](CC#N)C(N)=O | 0.0 |
| C=C(N)/C=C/C(N)=O | 16.8 |
| C=C[C@H](CN)N=C=O | 27.5 |
| N#C[C@H]1N[C@@H]1CCO | 47.2 |
| C=C[C@H](CN)OC#N | 51.6 |
| C[C@H](C=[N+]=[N-])CC=O | 56.9 |
| COC[C@H]1N[C@@H]1C#N | 57.9 |

C5H9NO2 (±0.18 kcal/mol)

| isomer | enthalpy above the lowest of these (kcal/mol) |
| --- | --- |
| C=C(N)CO/C=C\O | 0.0 |
| C=C(N)CO/C=C/O | 4.7 |